Calculated reaction energies (gas phase, 298.15 K, ±3 kJ/mol):

reaction,type,ΔH (kJ/mol)
CC(C)(C)N(S)C(=O)O + C (methane) -> CC (ethane) + CC(C)N(S)C(=O)O,exchange of groups with methane,5.3
CC(C)(C)N(S)C(=O)O + CO (methanol) -> COC(=O)N(S)C(C)(C)C + O (water),esterification with methanol,-20.6
CC(C)(C)N(S)C(=O)O + CN (methylamine) -> CNC(=O)N(S)C(C)(C)C + O (water),condensation of the acid with methylamine,-36.1
CC(C)(C)N(S)C(=O)O + ClCl (chlorine) -> CC(C)(CCl)N(S)C(=O)O + Cl (hydrogen chloride),chlorination of a saturated carbon,-125.1
CC(C)N(N)C(=O)O + C (methane) -> CC (ethane) + CCN(N)C(=O)O,exchange of groups with methane,21.2
CC(C)N(N)C(=O)O + ClCl (chlorine) -> CC(C)(Cl)N(N)C(=O)O + Cl (hydrogen chloride),chlorination of a saturated carbon,-122.0
CC(C)N(N)C(=O)O + CO (methanol) -> COC(=O)N(N)C(C)C + O (water),esterification with methanol,-17.1
CC(C)N(N)C(=O)O + O (water) -> CC(C)NN + O=C(O)O,hydrolysis of the C(=O)-N bond,35.7
CCN(C(=O)O)C(=O)O + CO (methanol) -> CCN(C(=O)O)C(=O)OC + O (water),esterification with methanol,-20.9
CCN(C(=O)O)C(=O)O + CN (methylamine) -> CCN(C(=O)O)C(=O)NC + O (water),condensation of the acid with methylamine,-34.1
CCN(C(=O)O)C(=O)O + ClCl (chlorine) -> CC(Cl)N(C(=O)O)C(=O)O + Cl (hydrogen chloride),chlorination of a saturated carbon,-107.0
CCN(C(=O)O)C(=O)O + C (methane) -> CC (ethane) + CN(C(=O)O)C(=O)O,exchange of groups with methane,20.6